Calculated reaction enthalpies from bond strengths (gas phase, 298.15 K, bond dissociation enthalpies in kJ/mol, ±2 kJ/mol)

C#CC1CCCCC1CC + chloromethane, CCl → propyne, C#CC + CCC1CCCCC1Cl; broken C-C in C#CC1CCCCC1CC 521.7, C-Cl in chloromethane, CCl 349.7; formed C-C in propyne, C#CC 528.0, C-Cl in CCC1CCCCC1Cl 360.8; ΔH 871.4 - 888.8 = -17.4 kJ/mol